**Bond dissociation enthalpies of CC(CO)C(F)F (calculated, isolated molecules, 298.15 K, ±0.019 eV)**

bond: radicals formed; bond dissociation enthalpy (eV)
- C-C: C[CH]C(F)F + [CH2]O; 3.781
- C-C: [CH3] + OC[CH]C(F)F; 3.996
- C-O: [CH2]C(C)C(F)F + [OH]; 4.100
- C-C: C[CH]CO + F[CH]F; 4.124
- C-H: CC([CH]O)C(F)F + [H]; 4.142
- C-H: C[C](CO)C(F)F + [H]; 4.316
- C-H: CC(CO)[C](F)F + [H]; 4.417
- C-H: [CH2]C(CO)C(F)F + [H]; 4.447
- O-H: CC(C[O])C(F)F + [H]; 4.571
- C-F: CC([CH]F)CO + [F]; 5.288